Computed effects of one substituent (isolated molecules, 298.15 K, from a machine-learned potential, ±0.03 eV)

Bond dissociation enthalpy

| substituent | molecule | product | bond dissociation enthalpy (eV) |
| --- | --- | --- | --- |
| isopropenyl | C=C(C)N(Cc1ccccc1)C(=O)O | C=C(C)[N]Cc1ccccc1 + O=[C]O | 3.640 |
| 4-chlorophenyl | O=C(O)N(Cc1ccccc1)c1ccc(Cl)cc1 | O=[C]O + Clc1ccc([N]Cc2ccccc2)cc1 | 3.745 |
| nitro | O=C(O)N(Cc1ccccc1)[N+](=O)[O-] | O=[C]O + O=[N+]([O-])[N]Cc1ccccc1 | 3.917 |
| methoxymethyl | COCN(Cc1ccccc1)C(=O)O | COC[N]Cc1ccccc1 + O=[C]O | 4.317 |
| H | O=C(O)NCc1ccccc1 | O=[C]O + [NH]Cc1ccccc1 | 4.418 |
| trimethylsilyl | C[Si](C)(C)N(Cc1ccccc1)C(=O)O | C[Si](C)(C)[N]Cc1ccccc1 + O=[C]O | 4.635 |

Proton affinity

| substituent | molecule | product | proton affinity (eV) |
| --- | --- | --- | --- |
| cyano | N#CCNC(=O)OCCl | N#CCNC(=O)[OH+]CCl | 7.206 |
| trifluoromethyl | O=C(NCC(F)(F)F)OCCl | O=C(NCC(F)(F)F)[OH+]CCl | 7.214 |
| chloro | O=C(NCCl)OCCl | O=C(NCCl)[OH+]CCl | 7.217 |
| fluoro | O=C(NCF)OCCl | O=C(NCF)[OH+]CCl | 7.442 |
| bromo | O=C(NCBr)OCCl | O=C(NCBr)[OH+]CCl | 7.457 |
| ethynyl | C#CCNC(=O)OCCl | C#CCNC(=O)[OH+]CCl | 7.461 |
| mercapto | O=C(NCS)OCCl | O=C(NCS)[OH+]CCl | 7.615 |
| hydroxy | O=C(NCO)OCCl | O=C(NCO)[OH+]CCl | 7.787 |
| phenyl | O=C(NCc1ccccc1)OCCl | O=C(NCc1ccccc1)[OH+]CCl | 7.957 |
| benzyl | O=C(NCCc1ccccc1)OCCl | O=C(NCCc1ccccc1)[OH+]CCl | 8.067 |